# Enthalpies of isomers, computed (isolated molecules, 298.15 K)

## C6H9NO4 (±0.2 kcal/mol)

isomer,relative enthalpy (kcal/mol)
NC(=O)[C@H]1CO[C@H](C(=O)O)C1,0.2
NC(=O)[C@H]1CO[C@@H](C(=O)O)C1,0.0

## C9H15NO3 (±0.6 kcal/mol)

isomer,relative enthalpy (kcal/mol)
CN(C)[C@H]1C[C@H](C(=O)O)CCC1=O,22.5
CC(=O)O[C@H]1C(=O)N[C@@H]1C(C)(C)C,22.4
CC(=O)N[C@H]1CCC(=O)[C@@H](CO)C1,12.9
CC(C)(C)[C@H]1C(=O)N[C@@H]1CC(=O)O,10.3
CC(C)(C)[C@H]1C(=O)NC(=O)[C@@H]1CO,0.0

## C4H3BrN8OS (±0.2 kcal/mol)

isomer,relative enthalpy (kcal/mol)
OC/C(=N/c1nnsn1)n1nnnc1Br,1.1
OC/C(=N\c1nnsn1)n1nnnc1Br,0.0